Conformers of N#CCC/C=C\c1ccco1 (calculated, isolated molecules, atoms numbered as in the SMILES, hydrogens last, ±0.1 kcal/mol)

conformer	shape	relative energy (kcal/mol)
1	C2-C3-C4-C5 180°; C3-C4-C5-C6 -84°; C5-C6-C7-C8 -175°	0.00
2	C2-C3-C4-C5 -59°; C3-C4-C5-C6 -87°; C5-C6-C7-C8 -175°	0.07
3	C2-C3-C4-C5 65°; C3-C4-C5-C6 -103°; C5-C6-C7-C8 179°	0.79